## Computed reaction enthalpies from bond strengths (isolated molecules, 298.15 K, bond dissociation enthalpies in kJ/mol, ±1.9 kJ/mol)

CC=CC[N+](=O)[O-] + F → O=[N+]([O-])CF + C=CC: ΔH 74.3 kJ/mol
  broken: C-C in CC=CC[N+](=O)[O-] 424.4, F-H in F 570.3
  formed: C-F in O=[N+]([O-])CF 455.2, C-H in C=CC 465.2

CCCC=CCO + F → CCCC=CF + CO: ΔH 58.8 kJ/mol
  broken: C-C in CCCC=CCO 409.6, F-H in F 570.3
  formed: C-F in CCCC=CF 519.5, C-H in CO 401.6

Clc1ccnnn1 + C → CCl + c1cnnnc1: ΔH 20.3 kJ/mol
  broken: Cl-C in Clc1ccnnn1 380.8, C-H in C 438.0
  formed: Cl-C in CCl 349.7, C-H in c1cnnnc1 448.8

N#Cc1nc(N)co1 + [H][H] → Nc1cocn1 + C#N: ΔH -29.9 kJ/mol
  broken: C-C in N#Cc1nc(N)co1 560.5, H-H in [H][H] 435.4
  formed: C-H in Nc1cocn1 497.5, C-H in C#N 528.3